Bonds broken and formed, computed (isolated molecules, 298.15 K, bond dissociation enthalpies in kcal/mol, from a machine-learned potential, ±0.5 kcal/mol)

O=S(=O)(O)OCc1ccncc1 + S → O=S(=O)(O)OCS + c1ccncc1; broken C-C in O=S(=O)(O)OCc1ccncc1 102.7, S-H in S 90.9; formed C-S in O=S(=O)(O)OCS 76.6, C-H in c1ccncc1 111.9; ΔH 193.6 - 188.5 = 5.1 kcal/mol

C#Cc1ccnc(C=C)c1 + OO → C=Cc1cc(O)ccn1 + C#CO; broken C-C in C#Cc1ccnc(C=C)c1 138.5, O-O in OO 50.1; formed C-O in C=Cc1cc(O)ccn1 112.5, C-O in C#CO 122.4; ΔH 188.6 - 234.9 = -46.3 kcal/mol

On1cccc1 + ClCl → Cl + On1cccc1Cl; broken H-C in On1cccc1 121.3, Cl-Cl in ClCl 57.8; formed H-Cl in Cl 103.0, C-Cl in On1cccc1Cl 101.9; ΔH 179.1 - 204.9 = -25.8 kcal/mol